Conformers (computed, gas phase, atoms numbered as in the SMILES, hydrogens last, ±0.1 kcal/mol)

**NS(=O)(=O)[C@H]1CC[C@H]2CC[C@H](Cl)C[C@@H](O)[C@@H]2SC1**

| conformer | shape | energy above the lowest (kcal/mol) |
| --- | --- | --- |
| 1 | H19-N1-S2-O3 6°; N1-S2-C5-C6 174°; C13-C14-O15-H35 164° | 0.00 |
| 2 | H19-N1-S2-O3 2°; N1-S2-C5-C6 -62°; C13-C14-O15-H35 -69° | 0.51 |
| 3 | H19-N1-S2-O3 4°; N1-S2-C5-C6 176°; C13-C14-O15-H35 -67° | 0.54 |
| 4 | H19-N1-S2-O3 0°; N1-S2-C5-C6 63°; C13-C14-O15-H35 -176° | 1.46 |
| 5 | H19-N1-S2-O3 -126°; N1-S2-C5-C6 175°; C13-C14-O15-H35 162° | 1.62 |

**NS(=O)(=O)[C@H]1CC[C@H]2CC[C@@H](Cl)C[C@H](O)[C@@H]2SC1**

| conformer | shape | energy above the lowest (kcal/mol) |
| --- | --- | --- |
| 1 | H19-N1-S2-O3 1°; N1-S2-C5-C6 -63°; C13-C14-O15-H35 161° | 0.00 |
| 2 | H19-N1-S2-O3 132°; N1-S2-C5-C6 174°; C13-C14-O15-H35 161° | 0.13 |
| 3 | H19-N1-S2-O3 128°; N1-S2-C5-C6 63°; C13-C14-O15-H35 160° | 0.19 |
| 4 | H19-N1-S2-O3 132°; N1-S2-C5-C6 174°; C13-C14-O15-H35 167° | 1.37 |
| 5 | H19-N1-S2-O3 126°; N1-S2-C5-C6 63°; C13-C14-O15-H35 168° | 1.44 |

**NS(=O)(=O)[C@H]1CC[C@H]2CC[C@H]2[C@@H]1CCCc1cnncn1**

| conformer | shape | energy above the lowest (kcal/mol) |
| --- | --- | --- |
| 1 | H22-N1-S2-O3 5°; N1-S2-C5-C6 57°; C11-C12-C13-C14 168°; C12-C13-C14-C15 -68°; C13-C14-C15-C16 -179° | 0.00 |
| 2 | H22-N1-S2-O3 -3°; N1-S2-C5-C6 -70°; C11-C12-C13-C14 -73°; C12-C13-C14-C15 176°; C13-C14-C15-C16 -64°; S2 on C5 equatorial; C9 on C8 axial; C10 on C11 axial; C13 on C12 equatorial | 0.48 |
| 3 | H22-N1-S2-O3 -5°; N1-S2-C5-C6 164°; C11-C12-C13-C14 -70°; C12-C13-C14-C15 172°; C13-C14-C15-C16 -66°; S2 on C5 equatorial; C9 on C8 axial; C10 on C11 axial; C13 on C12 equatorial | 1.85 |
| 4 | H22-N1-S2-O3 -121°; N1-S2-C5-C6 46°; C11-C12-C13-C14 59°; C12-C13-C14-C15 68°; C13-C14-C15-C16 69° | 2.15 |
| 5 | H22-N1-S2-O3 -3°; N1-S2-C5-C6 -74°; C11-C12-C13-C14 54°; C12-C13-C14-C15 179°; C13-C14-C15-C16 180° | 2.53 |

**NS(=O)(=O)[C@H]1CC[C@H]2CCC[C@H](C(F)(F)F)[C@H]2C1**

| conformer | shape | energy above the lowest (kcal/mol) |
| --- | --- | --- |
| 1 | H19-N1-S2-O3 4°; N1-S2-C5-C6 61°; C11-C12-C13-F14 -64°; S2 on C5 equatorial; C9 on C8 axial; C12 on C17 equatorial; C7 on C8 equatorial; C13 on C12 axial; C18 on C17 axial | 0.00 |
| 2 | H19-N1-S2-O3 4°; N1-S2-C5-C6 176°; C11-C12-C13-F14 -64°; S2 on C5 equatorial; C9 on C8 axial; C12 on C17 equatorial; C7 on C8 equatorial; C13 on C12 axial; C18 on C17 axial | 0.06 |
| 3 | H19-N1-S2-O3 129°; N1-S2-C5-C6 175°; C11-C12-C13-F14 180° | 3.40 |
| 4 | H19-N1-S2-O3 -129°; N1-S2-C5-C6 61°; C11-C12-C13-F14 61° | 3.68 |
| 5 | H19-N1-S2-O3 128°; N1-S2-C5-C6 -63°; C11-C12-C13-F14 60° | 3.75 |

**NS(=O)(=O)[C@H]1CC[C@@H]2CCC[C@@H]2S1**

| conformer | shape | energy above the lowest (kcal/mol) |
| --- | --- | --- |
| 1 | H14-N1-S2-O3 -23°; N1-S2-C5-C6 176° | 0.00 |
| 2 | H14-N1-S2-O3 174°; N1-S2-C5-C6 179° | 0.01 |
| 3 | H14-N1-S2-O3 13°; N1-S2-C5-C6 -72° | 1.02 |
| 4 | H14-N1-S2-O3 5°; N1-S2-C5-C6 55° | 2.27 |
| 5 | H14-N1-S2-O3 144°; N1-S2-C5-C6 -59°; S2 on C5 equatorial; C9 on C8 equatorial; C11 on C12 axial | 2.30 |

**NS(=O)(=O)[C@H]1CC[C@H]2CCC[C@H]3CCCC[C@]321**

| conformer | shape | energy above the lowest (kcal/mol) |
| --- | --- | --- |
| 1 | H18-N1-S2-O3 0°; N1-S2-C5-C6 60°; C7 on C8 equatorial; C13 on C12 equatorial; C16 on C17 axial; C5 on C17 equatorial; C11 on C12 axial; C5 on C17 axial; C8 on C17 equatorial | 0.00 |
| 2 | H18-N1-S2-O3 -46°; N1-S2-C5-C6 59°; C7 on C8 equatorial; C13 on C12 equatorial; C16 on C17 axial; C5 on C17 equatorial; C11 on C12 axial; C5 on C17 axial; C8 on C17 equatorial | 1.17 |
| 3 | H18-N1-S2-O3 128°; N1-S2-C5-C6 -57°; C7 on C8 equatorial; C13 on C12 equatorial; C16 on C17 axial; C5 on C17 equatorial; C11 on C12 axial; C5 on C17 axial; C8 on C17 equatorial | 1.88 |
| 4 | H18-N1-S2-O3 -4°; N1-S2-C5-C6 175°; C7 on C8 equatorial; C13 on C12 equatorial; C16 on C17 axial; C5 on C17 equatorial; C11 on C12 axial; C5 on C17 axial; C8 on C17 equatorial | 3.06 |